## Proton affinities (computed, gas phase, 298.15 K, ±0.5 kcal/mol)

### O=C(O)C1CN=NN1

ion formed: atom, proton affinity (kcal/mol)
- OC(=[OH+])C1CN=NN1: O, 190.1

### O=[N+]([O-])Cn1cnnn1

- O=[N+]([O-])Cn1c[nH+]nn1: N, 199.1
- O=[N+]([O-])Cn1cn[nH+]n1: N, 197.0
- O=[N+]([O-])Cn1cnn[nH+]1: N, 181.6

### CCc1cccc(S(C)=O)c1

- CCc1cccc(S(C)=[OH+])c1: O, 217.5

### N=CC(F)F

- [NH2+]=CC(F)F: N, 200.9

### COc1cc(O)cc(-c2ccccc2)n1

- COc1cc(O)cc(-c2ccccc2)[nH+]1: N, 231.4
- C[OH+]c1cc(O)cc(-c2ccccc2)n1: O, 190.1
- COc1cc([OH2+])cc(-c2ccccc2)n1: O, 174.6

### CC(=O)NCOC(=O)c1cccc(N(C)C)c1

- CC(=O)NCOC(=O)c1cccc([NH+](C)C)c1: N, 224.8
- CC(=[OH+])NCOC(=O)c1cccc(N(C)C)c1: O, 222.8
- CC(=O)NCOC(=[OH+])c1cccc(N(C)C)c1: O, 221.7

### O=S(=O)(NCS)c1cccc(CO)c1

- O=S(=[OH+])(NCS)c1cccc(CO)c1: O, 199.6
- O=S(=O)(NC[SH2+])c1cccc(CO)c1: S, 197.4
- O=S(=O)(NCS)c1cccc(C[OH2+])c1: O, 193.5

### O=C(O)CPC1CCC1

- O=C(O)C[PH2+]C1CCC1: P, 218.8
- OC(=[OH+])CPC1CCC1: O, 197.6

### Fc1ccc(CSCc2cccs2)cc1

- Fc1ccc(C[SH+]Cc2cccs2)cc1: S, 203.8

### NCCNC(=O)NCC=O

- [NH3+]CCNC(=O)NCC=O: N, 234.3
- NCCNC(=[OH+])NCC=O: O, 222.8

### CC(=O)Oc1cccc(NC(=O)CC2CC2)c1

- CC(=O)Oc1cccc(NC(=[OH+])CC2CC2)c1: O, 217.5
- CC(=[OH+])Oc1cccc(NC(=O)CC2CC2)c1: O, 211.7
- CC(=O)[OH+]c1cccc(NC(=O)CC2CC2)c1: O, 186.5